Geometry, computed (gas phase, Å, at the energy minimum):

22
C7H10O5
H 2.691 2.770 1.839
O -0.762 -0.793 2.348
H 2.261 2.398 0.161
H 0.161 -0.670 -0.295
O 2.310 0.767 1.440
H -1.745 -0.878 -4.397
H 1.080 -1.371 1.595
H -2.488 -0.965 1.302
H -2.881 -1.662 -3.263
H 3.852 1.896 0.799
C 1.023 0.764 1.815
C -1.424 -0.856 1.164
O 0.004 -0.599 -2.538
C -1.175 -0.754 -2.360
C 2.806 2.050 1.034
O -1.739 -0.885 -1.135
H -2.829 0.091 -3.377
C -0.879 -0.797 -0.049
H 1.022 -0.788 3.263
C 0.628 -0.633 2.261
O 0.309 1.727 1.820
C -2.224 -0.813 -3.427
SMILES: COC(=O)CO/C=C/OC(C)=O